A relaxed molecule, calculated positions (Å). Atoms in no particular order

C1: at (0.235, -2.917, -0.488)
H2: at (1.453, 1.340, 1.030)
Si3: at (0.293, 1.767, -1.223)
C4: at (1.024, 2.144, 0.439)
C5: at (1.036, 3.377, 0.959)
H6: at (-1.549, 0.367, -2.055)
H7: at (-0.132, -1.671, -2.196)
H8: at (0.625, 4.222, 0.420)
C9: at (-0.369, -1.983, 1.640)
H10: at (-0.442, -2.065, 2.716)
C11: at (0.152, -3.035, 0.895)
C12: at (-1.154, 0.576, -1.059)
H13: at (-1.946, 1.067, -0.491)
H14: at (0.486, -3.937, 1.386)
C15: at (-0.201, -1.757, -1.119)
H16: at (1.302, 1.138, -2.103)
C17: at (-0.805, -0.825, 1.007)
H18: at (1.457, 3.587, 1.935)
H19: at (-0.157, 3.041, -1.826)
C20: at (-0.730, -0.695, -0.382)
H21: at (-1.210, -0.009, 1.593)
H22: at (0.635, -3.730, -1.079)

Bonds of each atom but hydrogen, with their lengths:
C1: C11 1.391, C15 1.391, H22 1.082
Si3: C4 1.854, C12 1.881, H16 1.479, H19 1.480
C4: H2 1.086, Si3 1.854, C5 1.338
C5: C4 1.338, H8 1.083, H18 1.083
C9: H10 1.082, C11 1.390, C17 1.390
C11: C1 1.391, C9 1.390, H14 1.080
C12: Si3 1.881, H6 1.092, H13 1.091, C20 1.501
C15: C1 1.391, H7 1.083, C20 1.397
C17: C9 1.390, C20 1.397, H21 1.083
C20: C12 1.501, C15 1.397, C17 1.397

Double bond: C4=C5
Aromatic bonds: C1:C11, C1:C15, C9:C11, C9:C17, C15:C20, C17:C20

SMILES: C=C[SiH2]Cc1ccccc1

Atoms in the order of the SMILES: C5, C4, Si3, C12, C20, C15, C1, C11, C9, C17